## Computed bond strengths (gas phase, 298.15 K, from a machine-learned potential, ±0.02 eV)

### C=CCOC(C=C)CO

bond	radicals formed	bond dissociation enthalpy (eV)
C-H	[CH]=CCOC(C=C)CO + [H]	4.832
C-H	[CH]=CC(CO)OCC=C + [H]	4.822
C-H	C=[C]C(CO)OCC=C + [H]	4.730
C-H	C=[C]COC(C=C)CO + [H]	4.720
O-H	C=CCOC(C=C)C[O] + [H]	4.656
C-C	C=CCO[CH]CO + [CH]=C	4.255
C-C	[CH]=C + [CH2]OC(C=C)CO	4.222
C-O	[CH2]C(C=C)OCC=C + [OH]	4.206
C-H	C=CCOC([CH]O)C=C + [H]	4.150
C-H	C=CCO[C](C=C)CO + [H]	3.642
C-H	C=C[CH]OC(C=C)CO + [H]	3.507
C-O	C=CC[O] + C=C[CH]CO	3.285
C-O	[CH2]C=C + C=CC([O])CO	3.120
C-C	C=C[CH]OCC=C + [CH2]O	3.070

### C=CCOC(C=C)OC

bond	radicals formed	bond dissociation enthalpy (eV)
C-H	[CH]=CCOC(C=C)OC + [H]	4.861
C-H	[CH]=CC(OC)OCC=C + [H]	4.848
C-H	C=[C]C(OC)OCC=C + [H]	4.799
C-H	C=[C]COC(C=C)OC + [H]	4.743
C-C	C=CCO[CH]OC + [CH]=C	4.288
C-C	[CH]=C + [CH2]OC(C=C)OC	4.230
C-H	[CH2]OC(C=C)OCC=C + [H]	4.204
C-H	C=CCO[C](C=C)OC + [H]	3.661
C-O	C=CCOC([O])C=C + [CH3]	3.625
C-H	C=C[CH]OC(C=C)OC + [H]	3.494
C-O	C=CC[O] + C=C[CH]OC	3.230
C-O	C=C[CH]OCC=C + C[O]	3.203
C-O	[CH2]C=C + C=CC([O])OC	3.064

### C=CCOC(N)C=C

bond	radicals formed	bond dissociation enthalpy (eV)
C-H	[CH]=CC(N)OCC=C + [H]	4.835
C-H	[CH]=CCOC(N)C=C + [H]	4.833
C-H	C=[C]C(N)OCC=C + [H]	4.768
C-H	C=[C]COC(N)C=C + [H]	4.727
N-H	C=CCOC([NH])C=C + [H]	4.476
C-C	[CH]=C + [CH2]OC(N)C=C	4.196
C-C	C=CCO[CH]N + [CH]=C	4.187
C-H	C=CCO[C](N)C=C + [H]	3.507
C-H	C=C[CH]OC(N)C=C + [H]	3.463
C-N	C=C[CH]OCC=C + [NH2]	3.173
C-O	[CH2]C=C + C=CC(N)[O]	3.079
C-O	C=CC[O] + C=C[CH]N	3.030

### C=CCOC(O)C=C

bond	radicals formed	bond dissociation enthalpy (eV)
C-H	[CH]=CC(O)OCC=C + [H]	4.842
C-H	[CH]=CCOC(O)C=C + [H]	4.835
C-H	C=[C]C(O)OCC=C + [H]	4.804
C-H	C=[C]COC(O)C=C + [H]	4.718
O-H	C=CCOC([O])C=C + [H]	4.615
C-C	C=CCO[CH]O + [CH]=C	4.316
C-C	[CH]=C + [CH2]OC(O)C=C	4.234
C-O	C=C[CH]OCC=C + [OH]	3.633
C-H	C=CCO[C](O)C=C + [H]	3.609
C-H	C=C[CH]OC(O)C=C + [H]	3.519
C-O	C=CC[O] + C=C[CH]O	3.233
C-O	[CH2]C=C + C=CC([O])O	3.085

### C=CCOCC=CBr

bond	radicals formed	bond dissociation enthalpy (eV)
C-H	[CH]=CCOCC=CBr + [H]	4.835
C-H	C=[C]COCC=CBr + [H]	4.740
C-H	C=CCOCC=[C]Br + [H]	4.686
C-H	C=CCOC[C]=CBr + [H]	4.653
C-C	[CH]=C + [CH2]OCC=CBr	4.231
C-C	[CH2]OCC=C + [CH]=CBr	4.197
C-H	C=C[CH]OCC=CBr + [H]	3.519
C-Br	[CH]=CCOCC=C + [Br]	3.507
C-H	C=CCO[CH]C=CBr + [H]	3.470
C-O	[CH2]C=C + [O]CC=CBr	3.075
C-O	C=CC[O] + [CH2]C=CBr	3.021

### C=CCOCC=CC=O

bond	radicals formed	bond dissociation enthalpy (eV)
C-H	[CH]=CCOCC=CC=O + [H]	4.838
C-H	C=CCOCC=[C]C=O + [H]	4.819
C-H	C=CCOC[C]=CC=O + [H]	4.786
C-H	C=[C]COCC=CC=O + [H]	4.745
C-C	[CH2]OCC=C + [CH]=CC=O	4.307
C-C	[CH]=CCOCC=C + [CH]=O	4.260
C-C	[CH]=C + [CH2]OCC=CC=O	4.228
C-H	C=CCOCC=C[C]=O + [H]	3.913
C-H	C=C[CH]OCC=CC=O + [H]	3.521
C-H	C=CCO[CH]C=CC=O + [H]	3.325
C-O	[CH2]C=C + [O]CC=CC=O	3.099
C-O	C=CC[O] + [CH2]C=CC=O	2.975